Calculated bond lengths and angles (gas phase, atoms numbered as in the SMILES, hydrogens last)

**C[C@@H]([C@@H]1CC[C@H](C(N)=O)CNC1)[C@@]1(C=O)C[C@H]2OCCC[C@H]21**

| bond | length (Å) |
| --- | --- |
| C1-C2 | 1.527 |
| C2-C3 | 1.547 |
| C3-C4 | 1.540 |
| C4-C5 | 1.532 |
| C5-C6 | 1.535 |
| C6-C7 | 1.518 |
| C7-N8 | 1.360 |
| C7=O9 | 1.217 |
| C6-C10 | 1.526 |
| C10-N11 | 1.458 |
| N11-C12 | 1.460 |
| C2-C13 | 1.537 |
| C13-C14 | 1.511 |
| C14=O15 | 1.208 |
| C13-C16 | 1.547 |
| C16-C17 | 1.543 |
| C17-O18 | 1.402 |
| O18-C19 | 1.418 |
| C19-C20 | 1.517 |
| C20-C21 | 1.524 |
| C21-C22 | 1.527 |
| C12-C3 | 1.528 |
| C22-C13 | 1.564 |
| C22-C17 | 1.549 |
| C1-H23 | 1.090 |
| C1-H24 | 1.089 |
| C1-H25 | 1.090 |
| C2-H26 | 1.094 |
| C3-H27 | 1.094 |
| C4-H28 | 1.090 |
| C4-H29 | 1.092 |
| C5-H30 | 1.090 |
| C5-H31 | 1.093 |
| C6-H32 | 1.094 |
| N8-H33 | 1.001 |
| N8-H34 | 1.004 |
| C10-H35 | 1.097 |
| C10-H36 | 1.091 |
| N11-H37 | 1.009 |
| C12-H38 | 1.092 |
| C12-H39 | 1.100 |
| C14-H40 | 1.107 |
| C16-H41 | 1.086 |
| C16-H42 | 1.091 |
| C17-H43 | 1.089 |
| C19-H44 | 1.098 |
| C19-H45 | 1.087 |
| C20-H46 | 1.092 |
| C20-H47 | 1.091 |
| C21-H48 | 1.092 |
| C21-H49 | 1.091 |
| C22-H50 | 1.093 |

| angle | value (degrees) |
| --- | --- |
| C1-C2-C3 | 114.6 |
| C1-C2-C13 | 110.7 |
| C3-C2-C13 | 112.9 |
| C2-C3-C4 | 115.2 |
| C2-C3-C12 | 108.7 |
| C4-C3-C12 | 112.6 |
| C3-C4-C5 | 117.1 |
| C4-C5-C6 | 113.6 |
| C5-C6-C7 | 108.3 |
| C5-C6-C10 | 113.8 |
| C7-C6-C10 | 108.3 |
| C6-C7-N8 | 115.7 |
| C6-C7-O9 | 122.2 |
| N8-C7-O9 | 122.1 |

**C[C@@H]([C@@H]1CC[C@H](C(N)=O)CNC1)[C@]1(C=O)C[C@H]2OCCC[C@H]21**

| bond | length (Å) |
| --- | --- |
| C1-C2 | 1.529 |
| C2-C3 | 1.547 |
| C3-C4 | 1.533 |
| C4-C5 | 1.532 |
| C5-C6 | 1.538 |
| C6-C7 | 1.519 |
| C7-N8 | 1.360 |
| C7=O9 | 1.218 |
| C6-C10 | 1.529 |
| C10-N11 | 1.460 |
| N11-C12 | 1.459 |
| C2-C13 | 1.541 |
| C13-C14 | 1.506 |
| C14=O15 | 1.207 |
| C13-C16 | 1.547 |
| C16-C17 | 1.529 |
| C17-O18 | 1.408 |
| O18-C19 | 1.420 |
| C19-C20 | 1.539 |
| C20-C21 | 1.532 |
| C21-C22 | 1.521 |
| C12-C3 | 1.529 |
| C22-C13 | 1.569 |
| C22-C17 | 1.550 |
| C1-H23 | 1.089 |
| C1-H24 | 1.091 |
| C1-H25 | 1.090 |
| C2-H26 | 1.099 |
| C3-H27 | 1.092 |
| C4-H28 | 1.092 |
| C4-H29 | 1.089 |
| C5-H30 | 1.092 |
| C5-H31 | 1.091 |
| C6-H32 | 1.093 |
| N8-H33 | 1.001 |
| N8-H34 | 1.003 |
| C10-H35 | 1.095 |
| C10-H36 | 1.090 |
| N11-H37 | 1.009 |
| C12-H38 | 1.092 |
| C12-H39 | 1.101 |
| C14-H40 | 1.109 |
| C16-H41 | 1.089 |
| C16-H42 | 1.086 |
| C17-H43 | 1.096 |
| C19-H44 | 1.087 |
| C19-H45 | 1.096 |
| C20-H46 | 1.089 |
| C20-H47 | 1.091 |
| C21-H48 | 1.091 |
| C21-H49 | 1.090 |
| C22-H50 | 1.091 |

| angle | value (degrees) |
| --- | --- |
| C1-C2-C3 | 112.5 |
| C1-C2-C13 | 109.8 |
| C3-C2-C13 | 116.4 |
| C2-C3-C4 | 114.0 |
| C2-C3-C12 | 108.0 |
| C4-C3-C12 | 113.0 |
| C3-C4-C5 | 113.1 |
| C4-C5-C6 | 114.9 |
| C5-C6-C7 | 108.9 |
| C5-C6-C10 | 112.8 |
| C7-C6-C10 | 109.6 |
| C6-C7-N8 | 115.3 |
| C6-C7-O9 | 122.9 |
| N8-C7-O9 | 121.8 |